**Effects of one substituent, calculated (gas phase, 298.15 K, ±2 kJ/mol)**

Bond dissociation enthalpy:

substituent	molecule	product	bond dissociation enthalpy (kJ/mol)
methoxy	COCNC(=O)CC(C)C	COCN[C]=O + [CH2]C(C)C	364
dimethylamino	CC(C)CC(=O)NCN(C)C	[CH2]C(C)C + CN(C)CN[C]=O	368
amino	CC(C)CC(=O)NCN	[CH2]C(C)C + NCN[C]=O	369
methyl	CCNC(=O)CC(C)C	CCN[C]=O + [CH2]C(C)C	370
ethyl	CCCNC(=O)CC(C)C	CCCN[C]=O + [CH2]C(C)C	370
cyclopropyl	CC(C)CC(=O)NCC1CC1	[CH2]C(C)C + O=[C]NCC1CC1	370
benzyl	CC(C)CC(=O)NCCc1ccccc1	[CH2]C(C)C + O=[C]NCCc1ccccc1	371
methylthio	CSCNC(=O)CC(C)C	CSCN[C]=O + [CH2]C(C)C	371
ethynyl	C#CCNC(=O)CC(C)C	C#CCN[C]=O + [CH2]C(C)C	371
phenyl	CC(C)CC(=O)NCc1ccccc1	[CH2]C(C)C + O=[C]NCc1ccccc1	373
carboxy	CC(C)CC(=O)NCC(=O)O	[CH2]C(C)C + O=[C]NCC(=O)O	374
acetoxy	CC(=O)OCNC(=O)CC(C)C	CC(=O)OCN[C]=O + [CH2]C(C)C	374
mercapto	CC(C)CC(=O)NCS	[CH2]C(C)C + O=[C]NCS	375
hydroxy	CC(C)CC(=O)NCO	[CH2]C(C)C + O=[C]NCO	376
acetamido	CC(=O)NCNC(=O)CC(C)C	CC(=O)NCN[C]=O + [CH2]C(C)C	376
chloro	CC(C)CC(=O)NCCl	[CH2]C(C)C + O=[C]NCCl	377
phenoxy	CC(C)CC(=O)NCOc1ccccc1	[CH2]C(C)C + O=[C]NCOc1ccccc1	377
carbamoyl	CC(C)CC(=O)NCC(N)=O	[CH2]C(C)C + NC(=O)CN[C]=O	377
bromo	CC(C)CC(=O)NCBr	[CH2]C(C)C + O=[C]NCBr	378
nitro	CC(C)CC(=O)NC[N+](=O)[O-]	[CH2]C(C)C + O=[C]NC[N+](=O)[O-]	383

substituent	molecule	product	bond dissociation enthalpy (kJ/mol)
2-furyl	C(#Cc1ccncc1)Cc1ccco1	C(#Cc1ccncc1)[CH]c1ccco1 + [H]	315
methylthio	CSCC#Cc1ccncc1	CS[CH]C#Cc1ccncc1 + [H]	333
carboxy	O=C(O)CC#Cc1ccncc1	O=C(O)[CH]C#Cc1ccncc1 + [H]	348
cyclopropyl	C(#Cc1ccncc1)CC1CC1	C(#Cc1ccncc1)[CH]C1CC1 + [H]	350
nitro	O=[N+]([O-])CC#Cc1ccncc1	O=[N+]([O-])[CH]C#Cc1ccncc1 + [H]	353
H	CC#Cc1ccncc1	[CH2]C#Cc1ccncc1 + [H]	372

Deprotonation enthalpy:

substituent	molecule	product	deprotonation enthalpy (kJ/mol)
methylsulfonyl	CC(C)c1ccc(S(C)(=O)=O)[nH]1	CC(C)c1ccc(S(C)(=O)=O)[n-]1	1412
4-chlorophenyl	CC(C)c1ccc(-c2ccc(Cl)cc2)[nH]1	CC(C)c1ccc(-c2ccc(Cl)cc2)[n-]1	1436
carbamoyl	CC(C)c1ccc(C(N)=O)[nH]1	CC(C)c1ccc(C(N)=O)[n-]1	1440
acetoxy	CC(=O)Oc1ccc(C(C)C)[nH]1	CC(=O)Oc1ccc(C(C)C)[n-]1	1440
acetamido	CC(=O)Nc1ccc(C(C)C)[nH]1	CC(=O)Nc1ccc(C(C)C)[n-]1	1450
chloromethyl	CC(C)c1ccc(CCl)[nH]1	CC(C)c1ccc(CCl)[n-]1	1455
4-methoxyphenyl	COc1ccc(-c2ccc(C(C)C)[nH]2)cc1	COc1ccc(-c2ccc(C(C)C)[n-]2)cc1	1459
mercapto	CC(C)c1ccc(S)[nH]1	CC(C)c1ccc(S)[n-]1	1462
silyl	CC(C)c1ccc([SiH3])[nH]1	CC(C)c1ccc([SiH3])[n-]1	1463
methylthio	CSc1ccc(C(C)C)[nH]1	CSc1ccc(C(C)C)[n-]1	1465
methoxy	COc1ccc(C(C)C)[nH]1	COc1ccc(C(C)C)[n-]1	1476
benzyl	CC(C)c1ccc(Cc2ccccc2)[nH]1	CC(C)c1ccc(Cc2ccccc2)[n-]1	1476
aminomethyl	CC(C)c1ccc(CN)[nH]1	CC(C)c1ccc(CN)[n-]1	1479
dimethylamino	CC(C)c1ccc(N(C)C)[nH]1	CC(C)c1ccc(N(C)C)[n-]1	1480
amino	CC(C)c1ccc(N)[nH]1	CC(C)c1ccc(N)[n-]1	1488
H	CC(C)c1ccc[nH]1	CC(C)c1ccc[n-]1	1493